# Tautomeric equilibria, computed (gas phase, 298.15 K, from a machine-learned potential, ±0.5 kcal/mol)

tautomer A: tautomer B | ΔH (A to B) (kcal/mol) | ΔG (A to B) (kcal/mol)
COC(=O)C(C#N)CCO: COC(O)=C(C#N)CCO | 18.1 | 17.2
CC(C)(C)COC(=O)CC(N)=O: CC(C)(C)COC(O)=CC(N)=O | 10.0 | 10.6
CC(C)(C)COC(=O)CC(N)=O: CC(C)(C)COC(=O)CC(=N)O | 13.1 | 13.2
CC(C)(C)COC(=O)CC(N)=O: CC(C)(C)COC(O)=CC(=N)O | 23.9 | 24.9
CC(C)(C)COC(=O)CC(N)=O: CC(C)(C)COC(=O)C=C(N)O | 7.3 | 8.2
O=C(COC(F)(F)F)Cc1cccs1: OC(=Cc1cccs1)COC(F)(F)F | 5.5 | 5.5
O=C(COC(F)(F)F)Cc1cccs1: OC(=COC(F)(F)F)Cc1cccs1 | 8.1 | 8.0
O=C(O)CC(=O)CCl: O=C(C=C(O)O)CCl | 4.3 | 5.4
O=C(O)CC(=O)CCl: O=C(O)CC(O)=CCl | 7.2 | 7.4
O=C(O)CC(=O)CCl: O=C(O)C=C(O)CCl | -2.2 | -1.2
O=C(O)CC(=O)CCl: OC(O)=CC(O)=CCl | 22.7 | 23.4
CC(=O)OCN=CCN(C)C: C=C(O)OCN=CCN(C)C | 25.2 | 25.8
CC(=O)Oc1ccc(C(F)(F)F)nn1: C=C(O)Oc1ccc(C(F)(F)F)nn1 | 20.7 | 21.7
CC(=O)Cc1ccc(C)cc1: CC(O)=Cc1ccc(C)cc1 | 7.1 | 7.9
CC(=O)Cc1ccc(C)cc1: C=C(O)Cc1ccc(C)cc1 | 11.3 | 11.9
O=CC1CC(Cc2ccccc2)OC1=O: O=C1OC(Cc2ccccc2)CC1=CO | -0.3 | 0.6
O=CC1CC(Cc2ccccc2)OC1=O: O=CC1=C(O)OC(Cc2ccccc2)C1 | 8.7 | 9.5
O=Cc1ccc2nc(C=O)[nH]c2c1: O=CC1=NC2=CC(C=O)C=CC2=N1 | 42.9 | 41.9
O=Cc1ccc2nc(C=O)[nH]c2c1: O=Cc1ccc2c(c1)=NC(C=O)N=2 | 37.0 | 36.4
O=Cc1ccc2nc(C=O)[nH]c2c1: O=Cc1ccc2c(c1)=NC(=CO)N=2 | 23.6 | 23.9
O=Cc1ccc2nc(C=O)[nH]c2c1: O=Cc1ccc2[nH]c(C=O)nc2c1 | -0.4 | -0.4
CS(=O)(=O)c1ccc2cccc(C(N)=O)c2c1: CS(=O)(=O)c1ccc2cccc(C(=N)O)c2c1 | 12.3 | 12.5
C#Cc1cc(NC(C)=O)on1: C#CC1=NOC(=NC(C)=O)C1 | 14.7 | 15.2
C#Cc1cc(NC(C)=O)on1: C#CC1=NOC(=NC(=C)O)C1 | 32.7 | 33.6
C#Cc1cc(NC(C)=O)on1: C#Cc1cc(NC(=C)O)on1 | 23.8 | 24.1
C#Cc1cc(NC(C)=O)on1: C#Cc1cc(N=C(C)O)on1 | 8.0 | 8.8